Calculated positions (pm), a relaxed molecule. Atoms in the order of the SMILES, hydrogens last

**OCCc1cc(C(F)F)[nH]n1**

atom x y z
O1 324.5 -14.2 -44.2
C2 262.3 112.3 -35.0
C3 149.1 114.6 66.7
C4 32.5 29.4 27.0
C5 -101.2 37.4 71.6
C6 -166.6 -63.8 5.3
C7 -309.1 -104.6 6.2
F8 -318.8 -240.2 5.2
F9 -372.8 -60.9 -105.9
N10 -74.7 -125.2 -72.1
N11 47.1 -70.3 -60.1
H12 256.2 -75.6 -73.4
H13 224.4 144.4 -132.5
H14 339.7 182.3 -4.3
H15 187.7 81.0 163.1
H16 114.5 217.4 79.8
H17 -143.6 107.3 141.4
H18 -362.8 -66.2 92.8
H19 -88.1 -204.9 -131.5